Computed proton affinities (isolated molecules, 298.15 K, machine-learned potential, ±0.5 kcal/mol):

COCC(=O)OC(C)CF:

ion formed: atom | proton affinity (kcal/mol)
COCC(=[OH+])OC(C)CF: O | 206.9
C[OH+]CC(=O)OC(C)CF: O | 200.6
COCC(=O)[OH+]C(C)CF: O | 189.1

CC1CC(NO)CO1:

CC1CC([NH2+]O)CO1: N | 214.9
CC1CC(NO)C[OH+]1: O | 206.2

NC(=O)C1C=COC1:

NC(=[OH+])C1C=COC1: O | 209.6
NC(=O)C1C=C[OH+]C1: O | 185.8